Computed acidities (isolated molecules, 298.15 K, ±2 kJ/mol):

**SCNCS**

ion formed: atom, deprotonation enthalpy (kJ/mol)
- [S-]CNCS: S, 1449.7

**C#CCCNOC(C)=O**

- C#CCCNOC([CH2-])=O: C, 1515.9
- C#CCC[N-]OC(C)=O: N, 1529.1
- [C-]#CCCNOC(C)=O: C, 1562.4

**C=C(C)CNOC(C)=O**

- C=C(C)CNOC([CH2-])=O: C, 1527.3
- C=C(C)C[N-]OC(C)=O: N, 1544.9

**C=CCCNOC(C)=O**

- C=CCCNOC([CH2-])=O: C, 1522.3
- C=CCC[N-]OC(C)=O: N, 1545.7

**C=CCNOC(C)=O**

- C=CCNOC([CH2-])=O: C, 1529.5
- C=CC[N-]OC(C)=O: N, 1546.9

**CC#CCNOC(C)=O**

- [CH2-]C(=O)ONCC#CC: C, 1527.0
- CC#CC[N-]OC(C)=O: N, 1545.3

**CC(=O)ONCB(O)O**

- CC(=O)ONCB([O-])O: O, 1480.5
- [CH2-]C(=O)ONCB(O)O: C, 1495.9
- CC(=O)O[N-]CB(O)O: N, 1541.2

**CC(=O)ONCBr**

- [CH2-]C(=O)ONCBr: C, 1516.4

**CC(=O)ONCC(C)C**

- [CH2-]C(=O)ONCC(C)C: C, 1530.3
- CC(=O)O[N-]CC(C)C: N, 1548.6

**CC(=O)ONCC(N)=O**

- CC(=O)ONCC([NH-])=O: N, 1481.5
- [CH2-]C(=O)ONCC(N)=O: C, 1495.0
- CC(=O)O[N-]CC(N)=O: N, 1510.4

**CC(=O)ONCC1CC1**

- [CH2-]C(=O)ONCC1CC1: C, 1530.8
- CC(=O)O[N-]CC1CC1: N, 1552.6

**CC(=O)ONCC1CO1**

- [CH2-]C(=O)ONCC1CO1: C, 1511.9
- CC(=O)O[N-]CC1CO1: N, 1529.6